## Calculated conformers (isolated molecules, atoms numbered as in the SMILES, hydrogens last, from a machine-learned potential, ±0.1 kcal/mol)

### C/C=N\C(=O)COC

| conformer | shape | energy above the lowest (kcal/mol) |
| --- | --- | --- |
| 1 | C2-N3-C4-O5 -74°; N3-C4-C6-O7 -179°; C4-C6-O7-C8 -76° | 0.00 |
| 2 | C2-N3-C4-O5 92°; N3-C4-C6-O7 15°; C4-C6-O7-C8 -87° | 0.05 |
| 3 | C2-N3-C4-O5 90°; N3-C4-C6-O7 43°; C4-C6-O7-C8 -178° | 0.12 |
| 4 | C2-N3-C4-O5 75°; N3-C4-C6-O7 -177°; C4-C6-O7-C8 -73° | 0.38 |
| 5 | C2-N3-C4-O5 -82°; N3-C4-C6-O7 -83°; C4-C6-O7-C8 -79° | 1.01 |

### CC(C)(C/C=N/O)C1(C[C@@H](O)S(=O)(=O)c2nnco2)CC1

| conformer | shape | energy above the lowest (kcal/mol) |
| --- | --- | --- |
| 1 | C1-C2-C4-C5 169°; C2-C4-C5-N6 108°; C5-N6-O7-H31 -178°; C1-C2-C8-C9 -59°; C2-C8-C9-C10 -155°; hydrogen bond O11-H···N16 2.07 Å | 0.00 |
| 2 | C1-C2-C4-C5 67°; C2-C4-C5-N6 114°; C5-N6-O7-H31 -179°; C1-C2-C8-C9 72°; C2-C8-C9-C10 -162° | 2.53 |
| 3 | C1-C2-C4-C5 69°; C2-C4-C5-N6 -110°; C5-N6-O7-H31 179°; C1-C2-C8-C9 -40°; C2-C8-C9-C10 -70° | 3.72 |
| 4 | C1-C2-C4-C5 59°; C2-C4-C5-N6 126°; C5-N6-O7-H31 179°; C1-C2-C8-C9 76°; C2-C8-C9-C10 -162°; hydrogen bond O11-H···N16 2.13 Å | 3.74 |
| 5 | C1-C2-C4-C5 53°; C2-C4-C5-N6 111°; C5-N6-O7-H31 -179°; C1-C2-C8-C9 167°; C2-C8-C9-C10 164° | 4.16 |

### CC(C)(C/C=N\O)C1(C[C@@H](O)S(=O)(=O)c2nnco2)CC1

| conformer | shape | energy above the lowest (kcal/mol) |
| --- | --- | --- |
| 1 | C1-C2-C4-C5 -72°; C2-C4-C5-N6 -121°; C5-N6-O7-H31 172°; C1-C2-C8-C9 176°; C2-C8-C9-C10 -167°; hydrogen bond O11-H···N16 2.08 Å | 0.00 |
| 2 | C1-C2-C4-C5 177°; C2-C4-C5-N6 105°; C5-N6-O7-H31 178°; C1-C2-C8-C9 -71°; C2-C8-C9-C10 172°; hydrogen bond O11-H···N16 2.07 Å | 1.11 |
| 3 | C1-C2-C4-C5 61°; C2-C4-C5-N6 -104°; C5-N6-O7-H31 -178°; C1-C2-C8-C9 -161°; C2-C8-C9-C10 -72° | 1.40 |
| 4 | C1-C2-C4-C5 -164°; C2-C4-C5-N6 -99°; C5-N6-O7-H31 167°; C1-C2-C8-C9 162°; C2-C8-C9-C10 178° | 2.04 |
| 5 | C1-C2-C4-C5 -63°; C2-C4-C5-N6 100°; C5-N6-O7-H31 178°; C1-C2-C8-C9 -71°; C2-C8-C9-C10 149° | 2.31 |

### O=S(=O)(Nc1nccc2cnccc12)[C@@H]1CS[C@@H]2C[C@@H]2C1

| conformer | shape | energy above the lowest (kcal/mol) |
| --- | --- | --- |
| 1 | O1-S2-N4-C5 -172°; S2-N4-C5-N6 106°; O1-S2-C15-C16 -171° | 0.00 |
| 2 | O1-S2-N4-C5 -175°; S2-N4-C5-N6 101°; O1-S2-C15-C16 54° | 0.19 |
| 3 | O1-S2-N4-C5 -164°; S2-N4-C5-N6 104°; O1-S2-C15-C16 52° | 0.55 |
| 4 | O1-S2-N4-C5 60°; S2-N4-C5-N6 109°; O1-S2-C15-C16 -44° | 1.04 |
| 5 | O1-S2-N4-C5 -171°; S2-N4-C5-N6 108°; O1-S2-C15-C16 -175° | 1.04 |

### O=S(=O)(Nc1nccc2cnccc12)[C@@H]1CS[C@@H]2C[C@H]2C1

| conformer | shape | energy above the lowest (kcal/mol) |
| --- | --- | --- |
| 1 | O1-S2-N4-C5 -166°; S2-N4-C5-N6 103°; O1-S2-C15-C16 53° | 0.00 |
| 2 | O1-S2-N4-C5 166°; S2-N4-C5-N6 35°; O1-S2-C15-C16 47° | 0.24 |
| 3 | O1-S2-N4-C5 -166°; S2-N4-C5-N6 106°; O1-S2-C15-C16 -175° | 0.69 |
| 4 | O1-S2-N4-C5 -64°; S2-N4-C5-N6 -102°; O1-S2-C15-C16 35° | 1.10 |
| 5 | O1-S2-N4-C5 -170°; S2-N4-C5-N6 108°; O1-S2-C15-C16 -54° | 1.11 |

### COC(=O)C(=N)CC(C)(C)C

| conformer | shape | energy above the lowest (kcal/mol) |
| --- | --- | --- |
| 1 | C1-O2-C3-O4 1°; O2-C3-C5-N6 -168°; C3-C5-C7-C8 90°; C5-C7-C8-C9 -56°; hydrogen bond N6-H···O4 2.26 Å | 0.00 |
| 2 | C1-O2-C3-O4 0°; O2-C3-C5-N6 11°; C3-C5-C7-C8 92°; C5-C7-C8-C9 68° | 0.26 |
| 3 | C1-O2-C3-O4 1°; O2-C3-C5-N6 15°; C3-C5-C7-C8 91°; C5-C7-C8-C9 -174° | 0.26 |
| 4 | C1-O2-C3-O4 0°; O2-C3-C5-N6 -179°; C3-C5-C7-C8 178°; C5-C7-C8-C9 62°; hydrogen bond N6-H···O4 2.23 Å | 0.80 |